# Computed geometry (isolated molecules, Å, at the energy minimum)

37
C14H21NO
C -0.869 -0.327 0.899
H 4.284 1.895 -1.611
H -4.004 -1.621 1.529
H 3.695 1.562 0.022
C -0.970 0.273 -0.358
H 0.553 -1.138 2.294
C -2.125 -0.563 1.730
H -1.206 1.178 -4.119
C 3.391 1.695 -1.018
H -1.148 -0.652 3.674
C 1.434 0.180 -0.712
H -1.477 -0.129 -3.025
H 2.377 0.636 -2.556
H -2.125 1.426 2.603
H 3.126 -1.663 -1.866
C 2.681 0.441 -1.530
H -1.940 0.578 -0.729
H -3.703 0.625 2.616
H -2.646 -2.414 0.718
H 4.062 -0.940 -0.556
N -1.097 0.782 -3.202
C 0.409 -0.672 1.330
C -2.795 0.782 2.032
C 3.632 -0.754 -1.540
H 2.498 -0.723 0.912
H -3.393 -0.983 0.004
H -1.352 -2.230 2.900
O 0.615 2.200 -2.801
C -1.813 -1.254 3.055
H 4.458 -0.559 -2.224
H -3.068 1.307 1.118
C -0.057 1.249 -2.449
H -2.738 -1.406 3.610
C 0.148 0.535 -1.148
C -3.099 -1.448 0.944
H 2.732 2.558 -1.083
C 1.527 -0.429 0.538
SMILES: CC(C)c1ccc(C(C)(C)C)cc1C(N)=O

26
C10H10F3NO2
C 1.568 -0.160 0.024
H -1.540 1.589 1.410
C 0.325 -0.491 -0.479
N 2.704 -0.923 -0.512
H -2.102 1.071 -2.225
C -0.667 1.091 1.010
H -3.515 -1.958 -0.530
H 0.691 2.219 2.227
O 2.724 -1.112 -1.719
H -3.309 -0.214 -2.349
C -0.823 0.125 0.021
H -1.813 -2.379 -0.698
F 3.995 1.331 0.564
C -2.188 -0.251 -0.501
C -2.306 0.026 -1.999
F 3.546 0.456 2.486
H 0.269 -1.239 -1.257
C 0.592 1.442 1.484
H -2.449 -1.912 0.879
C -2.510 -1.712 -0.190
F 2.987 2.483 2.071
H -1.601 -0.585 -2.564
O 3.518 -1.347 0.290
H -2.914 0.377 0.020
C 3.080 1.259 1.533
C 1.737 0.816 1.006
SMILES: CC(C)c1ccc(C(F)(F)F)c([N+](=O)[O-])c1

32
C16H15N
C -1.303 -1.821 -2.170
C 0.505 2.245 0.173
C 0.726 1.089 -0.771
H -1.293 0.386 -0.605
H -1.272 -2.164 -3.204
H -1.823 2.833 1.466
C 0.859 0.952 2.306
H 1.816 0.633 1.913
C 0.048 1.792 1.539
H 3.124 -0.398 -2.659
C -0.325 0.218 -1.064
H 1.433 2.812 0.263
H -1.115 0.574 5.035
H -2.064 -3.710 -1.427
C -0.169 -0.868 -1.917
H -1.299 -2.704 -0.191
C 1.310 -2.188 -3.367
H 2.795 1.526 -1.134
H 1.085 -0.130 4.140
C 1.971 0.860 -1.351
H -0.242 2.921 -0.247
C 2.160 -0.217 -2.206
C -0.791 0.914 4.061
H -0.307 -3.571 -1.365
C -1.606 1.746 3.306
C -1.240 -3.026 -1.231
C 1.098 -1.076 -2.486
N 1.475 -3.091 -4.074
C 0.445 0.518 3.557
H -2.246 -1.292 -2.030
C -1.186 2.182 2.051
H -2.567 2.058 3.689
SMILES: CCc1cc(Cc2ccccc2)ccc1C#N

22
C9H10FNO
C -0.302 0.583 -0.474
C 0.492 -0.397 0.143
H -1.069 -0.734 2.413
H 1.550 -2.245 -0.195
C 0.924 -1.477 -0.628
O -1.227 1.665 1.445
C 0.891 -0.358 1.594
H 0.255 -1.154 3.504
H -0.118 -2.200 2.132
C -0.648 0.459 -1.822
H 0.924 0.669 1.952
H -0.510 -0.745 -3.615
N -0.839 2.936 -0.381
H -0.259 3.061 -1.189
C -0.817 1.753 0.302
H 1.897 -0.773 1.681
H -1.280 1.209 -2.278
C -0.232 -0.627 -2.579
C -0.072 -1.164 2.465
F 0.978 -2.635 -2.664
H -1.093 3.750 0.150
C 0.555 -1.577 -1.955
SMILES: CCc1cc(F)ccc1C(N)=O